Conformers (calculated, isolated molecules, atoms numbered as in the SMILES, hydrogens last, machine-learned potential, ±0.4 kJ/mol)

C[C@H](CN)CC[N+](=O)[O-]

| conformer | shape | energy above the lowest (kJ/mol) |
| --- | --- | --- |
| 1 | C1-C2-C3-N4 -70°; C2-C3-N4-H16 72°; C1-C2-C5-C6 178°; C2-C5-C6-N7 58°; C5-C6-N7-O8 -113° | 0.0 |
| 2 | C1-C2-C3-N4 180°; C2-C3-N4-H16 -177°; C1-C2-C5-C6 -163°; C2-C5-C6-N7 57°; C5-C6-N7-O8 73° | 0.8 |
| 3 | C1-C2-C3-N4 -61°; C2-C3-N4-H16 -167°; C1-C2-C5-C6 -57°; C2-C5-C6-N7 -57°; C5-C6-N7-O8 112° | 2.5 |
| 4 | C1-C2-C3-N4 -179°; C2-C3-N4-H16 178°; C1-C2-C5-C6 79°; C2-C5-C6-N7 -65°; C5-C6-N7-O8 117° | 4.0 |
| 5 | C1-C2-C3-N4 176°; C2-C3-N4-H16 84°; C1-C2-C5-C6 53°; C2-C5-C6-N7 69°; C5-C6-N7-O8 50°; hydrogen bond N4-H···O8 2.28 Å | 4.2 |

C[C@H](CO)CCC(C)(C)C

| conformer | shape | energy above the lowest (kJ/mol) |
| --- | --- | --- |
| 1 | C1-C2-C3-O4 177°; C2-C3-O4-H17 -66°; C1-C2-C5-C6 -65°; C2-C5-C6-C7 -173°; C5-C6-C7-C8 -58° | 0.0 |
| 2 | C1-C2-C3-O4 173°; C2-C3-O4-H17 180°; C1-C2-C5-C6 -73°; C2-C5-C6-C7 175°; C5-C6-C7-C8 -67° | 0.5 |
| 3 | C1-C2-C3-O4 63°; C2-C3-O4-H17 -70°; C1-C2-C5-C6 -64°; C2-C5-C6-C7 -173°; C5-C6-C7-C8 -59° | 0.8 |
| 4 | C1-C2-C3-O4 -179°; C2-C3-O4-H17 -62°; C1-C2-C5-C6 64°; C2-C5-C6-C7 -179°; C5-C6-C7-C8 -60° | 2.7 |
| 5 | C1-C2-C3-O4 64°; C2-C3-O4-H17 -177°; C1-C2-C5-C6 62°; C2-C5-C6-C7 -179°; C5-C6-C7-C8 180° | 4.2 |